**Molecules in contact (computed, isolated molecules, best geometry found, against the relaxed molecules far apart, ±0.1 kcal/mol)**

pair,binding energy (kcal/mol),closest contact
N with CC(C)(C)C,1.4,H···H 2.42 Å
COCC1CC1 with C1CCOC1,3.5,H···H 2.42 Å